# Geometry, computed (gas phase, Å, at the energy minimum)

49
C17H26N4O2
C -0.6565 0.3457 0.1565
O -1.5976 1.2989 0.1429
C 1.2901 -0.4898 -2.8917
H 7.6209 -1.9636 -0.2222
H -5.4228 -0.1905 -0.9591
N -4.3854 -0.6035 1.6360
H -5.7931 2.4291 -0.9992
H -3.0079 -0.0662 -0.4622
H 0.6895 1.9158 -0.3107
C 4.3635 0.1394 -0.7809
H 7.1075 -0.7720 -1.2175
H -3.5769 1.9638 -1.5390
H 3.0870 -2.3054 -1.0678
C 4.5534 -1.1552 0.0066
H 1.1596 -1.8273 0.3354
H -6.3223 -1.1430 1.2147
H -4.0555 -1.4170 1.1332
H 4.2289 -0.1058 -1.8397
N 2.2833 -0.6415 3.0012
C -2.9689 0.8312 0.1546
H 5.2588 0.7552 -0.6917
C 1.8537 0.1018 -0.3457
C -5.7195 -0.2347 1.1906
H 3.3114 1.2250 0.7539
H -5.5408 2.3422 0.7225
H 3.0219 1.8343 -0.8715
O -0.8943 -0.8374 0.1465
N 6.8942 -1.2777 -0.3654
C 2.0556 -1.2203 0.4520
C 1.5467 -0.2386 -1.7409
C -3.7821 1.9525 -0.4674
C 3.2850 -1.9937 -0.0390
H 4.7838 -0.9057 1.0454
N 5.6552 -1.9834 -0.4656
H -2.4884 0.0697 2.0942
H 0.9223 1.1905 1.2699
C -5.2911 1.8525 -0.2219
H -3.7350 1.3096 2.1262
H 1.0546 -0.7179 -3.9017
H 3.4179 -2.8933 0.5602
H -3.4126 2.8983 -0.0673
C -5.8671 0.4356 -0.1800
H 5.4738 -2.2488 -1.4291
H -6.9364 0.4876 -0.3981
H -6.1430 0.4415 1.9395
C -3.3753 0.4356 1.5779
C 0.7173 0.9654 0.2199
C 3.1553 0.9239 -0.2858
C 2.1815 -0.9126 1.8812
SMILES: C#C[C@]1(CC(=O)O[C@@H]2CCCCNC2)CC[C@H](NN)C[C@H]1C#N

35
C12H21NS
H -1.9514 -1.6960 -3.3853
H -0.7044 -2.8108 2.2130
H -0.2524 -2.2076 -3.4177
H 2.0540 -0.3152 -0.8863
C 1.5648 1.5005 0.7471
C 0.2976 -1.5283 -0.8996
C -1.3618 1.4621 2.9171
C -1.3014 2.5401 -0.9582
H 0.9378 -2.3350 -1.2892
H 1.7179 3.1438 -0.6502
N -1.0145 -1.5339 -1.5331
H 2.8288 1.8209 -0.9965
H -1.7573 -2.6321 0.8227
H -1.9893 3.2427 -1.3581
C -0.9610 -1.4874 -2.9866
C 0.1516 -1.6296 0.6218
H 1.1623 -1.7489 1.0287
H -2.3557 1.2067 2.5552
C -0.3628 -0.2340 0.9920
H -0.6778 -0.4917 -3.3217
H -0.9841 2.3179 2.3622
H 3.1525 2.9078 0.3486
H 1.1616 2.0995 1.5631
C 2.3619 2.3925 -0.1947
C 0.4152 0.7558 0.0482
H 0.8711 0.2509 -2.0552
H -1.4171 1.7140 3.9735
H 2.2162 0.7539 1.2071
S -0.2573 0.0460 2.7698
C -0.5269 1.7297 -0.5107
H -1.4188 -0.1865 0.7245
H -1.5008 -2.3760 -1.2571
H -0.3655 -3.7266 0.7423
C -0.7184 -2.7681 1.1259
C 0.9856 -0.1772 -1.0626
SMILES: C#C[C@]1(CC)C[C@H](NC)[C@H](C)[C@H]1SC

35
C12H21NS
H -0.9733 -0.9119 -1.1576
H -3.2005 2.2435 1.2064
C 1.0181 -0.5400 -0.4886
C 2.5487 -2.4455 1.4010
S -0.3972 0.9468 -2.4837
H 3.0436 0.1033 -0.0976
H 0.9481 -0.7816 -3.5134
C -0.0534 -0.3800 -3.6538
H -0.9710 -0.3077 2.2087
H 2.2741 0.9206 -1.4614
C -0.9927 0.7017 0.2484
C -0.3471 -0.0342 -0.9681
H 1.8342 1.3644 0.1759
H 1.9528 -3.3543 1.3158
H 0.3490 0.8226 1.9733
H 2.2474 -0.5335 2.0321
H 3.0259 -2.2651 0.4299
H 3.3281 -2.6249 2.1384
H 1.3454 -1.3721 -1.1160
C -0.5766 3.3404 0.1627
H -2.9070 0.6853 -0.7175
C -0.7558 2.1478 0.1921
H -2.8853 0.9350 2.3417
C -3.2719 1.1670 1.3493
H 0.0373 -1.9476 0.7975
N 1.6926 -1.3615 1.8552
H -2.6328 -0.6532 0.3905
C 2.1053 0.5230 -0.4620
C 0.6327 -1.0367 0.9239
C -2.5067 0.4255 0.2648
H -0.1229 0.0492 -4.6505
H -4.3245 0.8892 1.3286
H -0.7873 -1.1789 -3.5609
H -0.4112 4.3883 0.1224
C -0.2661 0.0748 1.4726
SMILES: C#C[C@]1(CC)C[C@H](NC)[C@H](C)[C@@H]1SC